# Calculated enthalpies of homolysis (gas phase, 298.15 K, ±2 kJ/mol)

## NC(=O)c1cc(N)nc(C2CC2)c1

{"bond": "C-N", "radicals_formed": "[NH2] + Nc1cc([C]=O)cc(C2CC2)n1", "enthalpy_of_homolysis_kj_per_mol": 414.9}
{"bond": "C-C", "radicals_formed": "N[C]=O + Nc1c[c]cc(C2CC2)n1", "enthalpy_of_homolysis_kj_per_mol": 417.0}
{"bond": "C-N", "radicals_formed": "NC(=O)c1c[c]nc(C2CC2)c1 + [NH2]", "enthalpy_of_homolysis_kj_per_mol": 440.9}
{"bond": "C-C", "radicals_formed": "NC(=O)c1c[c]nc(N)c1 + [CH]1CC1", "enthalpy_of_homolysis_kj_per_mol": 465.8}
{"bond": "N-H", "radicals_formed": "[NH]C(=O)c1cc(N)nc(C2CC2)c1 + [H]", "enthalpy_of_homolysis_kj_per_mol": 465.0}
{"bond": "C-H", "radicals_formed": "NC(=O)c1[c]c(N)nc(C2CC2)c1 + [H]", "enthalpy_of_homolysis_kj_per_mol": 470.7}
{"bond": "N-H", "radicals_formed": "[NH]c1cc(C(N)=O)cc(C2CC2)n1 + [H]", "enthalpy_of_homolysis_kj_per_mol": 397.4}
{"bond": "C-H", "radicals_formed": "NC(=O)c1cc(N)nc([C]2CC2)c1 + [H]", "enthalpy_of_homolysis_kj_per_mol": 422.2}
{"bond": "C-H", "radicals_formed": "NC(=O)c1cc(N)nc(C2[CH]C2)c1 + [H]", "enthalpy_of_homolysis_kj_per_mol": 455.6}
{"bond": "C-H", "radicals_formed": "NC(=O)c1[c]c(C2CC2)nc(N)c1 + [H]", "enthalpy_of_homolysis_kj_per_mol": 471.7}

## NC(=O)c1cc(O)cc(N)n1

{"bond": "C-N", "radicals_formed": "[NH2] + Nc1cc(O)cc([C]=O)n1", "enthalpy_of_homolysis_kj_per_mol": 438.7}
{"bond": "C-C", "radicals_formed": "N[C]=O + Nc1cc(O)c[c]n1", "enthalpy_of_homolysis_kj_per_mol": 420.6}
{"bond": "C-O", "radicals_formed": "NC(=O)c1c[c]cc(N)n1 + [OH]", "enthalpy_of_homolysis_kj_per_mol": 475.8}
{"bond": "C-N", "radicals_formed": "NC(=O)c1cc(O)c[c]n1 + [NH2]", "enthalpy_of_homolysis_kj_per_mol": 444.1}
{"bond": "N-H", "radicals_formed": "[NH]C(=O)c1cc(O)cc(N)n1 + [H]", "enthalpy_of_homolysis_kj_per_mol": 485.2}
{"bond": "C-H", "radicals_formed": "NC(=O)c1[c]c(O)cc(N)n1 + [H]", "enthalpy_of_homolysis_kj_per_mol": 491.0}
{"bond": "O-H", "radicals_formed": "NC(=O)c1cc([O])cc(N)n1 + [H]", "enthalpy_of_homolysis_kj_per_mol": 405.1}
{"bond": "C-H", "radicals_formed": "NC(=O)c1cc(O)[c]c(N)n1 + [H]", "enthalpy_of_homolysis_kj_per_mol": 483.4}
{"bond": "N-H", "radicals_formed": "[NH]c1cc(O)cc(C(N)=O)n1 + [H]", "enthalpy_of_homolysis_kj_per_mol": 404.1}

## NCc1cc(C(F)(F)F)cc(S)n1

{"bond": "C-N", "radicals_formed": "[NH2] + [CH2]c1cc(C(F)(F)F)cc(S)n1", "enthalpy_of_homolysis_kj_per_mol": 313.4}
{"bond": "C-C", "radicals_formed": "[CH2]N + FC(F)(F)c1c[c]nc(S)c1", "enthalpy_of_homolysis_kj_per_mol": 393.1}
{"bond": "C-C", "radicals_formed": "NCc1c[c]cc(S)n1 + F[C](F)F", "enthalpy_of_homolysis_kj_per_mol": 453.4}
{"bond": "C-F", "radicals_formed": "NCc1cc([C](F)F)cc(S)n1 + [F]", "enthalpy_of_homolysis_kj_per_mol": 494.9}
{"bond": "C-S", "radicals_formed": "NCc1cc(C(F)(F)F)c[c]n1 + [SH]", "enthalpy_of_homolysis_kj_per_mol": 356.3}
{"bond": "N-H", "radicals_formed": "[NH]Cc1cc(C(F)(F)F)cc(S)n1 + [H]", "enthalpy_of_homolysis_kj_per_mol": 417.5}
{"bond": "C-H", "radicals_formed": "N[CH]c1cc(C(F)(F)F)cc(S)n1 + [H]", "enthalpy_of_homolysis_kj_per_mol": 332.8}
{"bond": "C-H", "radicals_formed": "NCc1[c]c(C(F)(F)F)cc(S)n1 + [H]", "enthalpy_of_homolysis_kj_per_mol": 483.0}
{"bond": "C-H", "radicals_formed": "NCc1cc(C(F)(F)F)[c]c(S)n1 + [H]", "enthalpy_of_homolysis_kj_per_mol": 482.9}
{"bond": "S-H", "radicals_formed": "NCc1cc(C(F)(F)F)cc([S])n1 + [H]", "enthalpy_of_homolysis_kj_per_mol": 362.3}

## NCc1cc(C2CC2)cc(CO)n1

{"bond": "C-N", "radicals_formed": "[NH2] + [CH2]c1cc(C2CC2)cc(CO)n1", "enthalpy_of_homolysis_kj_per_mol": 312.4}
{"bond": "C-C", "radicals_formed": "[CH2]N + OCc1cc(C2CC2)c[c]n1", "enthalpy_of_homolysis_kj_per_mol": 390.7}
{"bond": "C-C", "radicals_formed": "NCc1c[c]cc(CO)n1 + [CH]1CC1", "enthalpy_of_homolysis_kj_per_mol": 473.7}
{"bond": "C-C", "radicals_formed": "NCc1cc(C2CC2)c[c]n1 + [CH2]O", "enthalpy_of_homolysis_kj_per_mol": 408.6}
{"bond": "C-O", "radicals_formed": "[CH2]c1cc(C2CC2)cc(CN)n1 + [OH]", "enthalpy_of_homolysis_kj_per_mol": 360.8}
{"bond": "N-H", "radicals_formed": "[NH]Cc1cc(C2CC2)cc(CO)n1 + [H]", "enthalpy_of_homolysis_kj_per_mol": 426.1}
{"bond": "C-H", "radicals_formed": "N[CH]c1cc(C2CC2)cc(CO)n1 + [H]", "enthalpy_of_homolysis_kj_per_mol": 328.0}
{"bond": "C-H", "radicals_formed": "NCc1[c]c(C2CC2)cc(CO)n1 + [H]", "enthalpy_of_homolysis_kj_per_mol": 473.3}
{"bond": "C-H", "radicals_formed": "NCc1cc([C]2CC2)cc(CO)n1 + [H]", "enthalpy_of_homolysis_kj_per_mol": 414.0}
{"bond": "C-H", "radicals_formed": "NCc1cc(C2[CH]C2)cc(CO)n1 + [H]", "enthalpy_of_homolysis_kj_per_mol": 454.2}
{"bond": "C-H", "radicals_formed": "NCc1cc(C2CC2)[c]c(CO)n1 + [H]", "enthalpy_of_homolysis_kj_per_mol": 473.4}
{"bond": "C-H", "radicals_formed": "NCc1cc(C2CC2)cc([CH]O)n1 + [H]", "enthalpy_of_homolysis_kj_per_mol": 334.7}
{"bond": "O-H", "radicals_formed": "NCc1cc(C2CC2)cc(C[O])n1 + [H]", "enthalpy_of_homolysis_kj_per_mol": 454.0}

## NCc1cc(C=O)cc(F)n1

{"bond": "C-N", "radicals_formed": "[NH2] + [CH2]c1cc(C=O)cc(F)n1", "enthalpy_of_homolysis_kj_per_mol": 312.1}
{"bond": "C-C", "radicals_formed": "[CH2]N + O=Cc1c[c]nc(F)c1", "enthalpy_of_homolysis_kj_per_mol": 396.1}
{"bond": "C-C", "radicals_formed": "NCc1c[c]cc(F)n1 + [CH]=O", "enthalpy_of_homolysis_kj_per_mol": 404.8}
{"bond": "C-F", "radicals_formed": "NCc1cc(C=O)c[c]n1 + [F]", "enthalpy_of_homolysis_kj_per_mol": 527.9}
{"bond": "N-H", "radicals_formed": "[NH]Cc1cc(C=O)cc(F)n1 + [H]", "enthalpy_of_homolysis_kj_per_mol": 416.9}
{"bond": "C-H", "radicals_formed": "N[CH]c1cc(C=O)cc(F)n1 + [H]", "enthalpy_of_homolysis_kj_per_mol": 313.4}
{"bond": "C-H", "radicals_formed": "NCc1[c]c(C=O)cc(F)n1 + [H]", "enthalpy_of_homolysis_kj_per_mol": 483.8}
{"bond": "C-H", "radicals_formed": "NCc1cc([C]=O)cc(F)n1 + [H]", "enthalpy_of_homolysis_kj_per_mol": 384.2}
{"bond": "C-H", "radicals_formed": "NCc1cc(C=O)[c]c(F)n1 + [H]", "enthalpy_of_homolysis_kj_per_mol": 486.4}

## NCc1cc(CN)nc(Cc2ccccc2)c1

{"bond": "C-N", "radicals_formed": "[NH2] + [CH2]c1cc(CN)nc(Cc2ccccc2)c1", "enthalpy_of_homolysis_kj_per_mol": 309.5}
{"bond": "C-C", "radicals_formed": "[CH2]N + NCc1c[c]cc(Cc2ccccc2)n1", "enthalpy_of_homolysis_kj_per_mol": 397.8}
{"bond": "C-C", "radicals_formed": "NCc1c[c]nc(Cc2ccccc2)c1 + [CH2]N", "enthalpy_of_homolysis_kj_per_mol": 385.4}
{"bond": "C-N", "radicals_formed": "[CH2]c1cc(CN)cc(Cc2ccccc2)n1 + [NH2]", "enthalpy_of_homolysis_kj_per_mol": 314.1}
{"bond": "C-C", "radicals_formed": "NCc1c[c]nc(CN)c1 + [CH2]c1ccccc1", "enthalpy_of_homolysis_kj_per_mol": 365.2}
{"bond": "C-C", "radicals_formed": "[CH2]c1cc(CN)cc(CN)n1 + [c]1ccccc1", "enthalpy_of_homolysis_kj_per_mol": 385.7}
{"bond": "N-H", "radicals_formed": "[NH]Cc1cc(CN)nc(Cc2ccccc2)c1 + [H]", "enthalpy_of_homolysis_kj_per_mol": 419.1}
{"bond": "C-H", "radicals_formed": "N[CH]c1cc(CN)nc(Cc2ccccc2)c1 + [H]", "enthalpy_of_homolysis_kj_per_mol": 331.4}
{"bond": "C-H", "radicals_formed": "NCc1[c]c(CN)nc(Cc2ccccc2)c1 + [H]", "enthalpy_of_homolysis_kj_per_mol": 472.8}
{"bond": "C-H", "radicals_formed": "N[CH]c1cc(CN)cc(Cc2ccccc2)n1 + [H]", "enthalpy_of_homolysis_kj_per_mol": 322.5}
{"bond": "N-H", "radicals_formed": "[NH]Cc1cc(CN)cc(Cc2ccccc2)n1 + [H]", "enthalpy_of_homolysis_kj_per_mol": 417.5}
{"bond": "C-H", "radicals_formed": "NCc1cc([CH]c2ccccc2)nc(CN)c1 + [H]", "enthalpy_of_homolysis_kj_per_mol": 352.4}
{"bond": "C-H", "radicals_formed": "NCc1cc(CN)nc(Cc2[c]cccc2)c1 + [H]", "enthalpy_of_homolysis_kj_per_mol": 472.2}
{"bond": "C-H", "radicals_formed": "NCc1cc(CN)nc(Cc2c[c]ccc2)c1 + [H]", "enthalpy_of_homolysis_kj_per_mol": 470.0}
{"bond": "C-H", "radicals_formed": "NCc1cc(CN)nc(Cc2cc[c]cc2)c1 + [H]", "enthalpy_of_homolysis_kj_per_mol": 471.9}
{"bond": "C-H", "radicals_formed": "NCc1[c]c(Cc2ccccc2)nc(CN)c1 + [H]", "enthalpy_of_homolysis_kj_per_mol": 473.6}

## NCc1cc(CO)cc(N)n1

{"bond": "C-N", "radicals_formed": "[NH2] + [CH2]c1cc(CO)cc(N)n1", "enthalpy_of_homolysis_kj_per_mol": 312.9}
{"bond": "C-C", "radicals_formed": "[CH2]N + Nc1cc(CO)c[c]n1", "enthalpy_of_homolysis_kj_per_mol": 388.4}
{"bond": "C-C", "radicals_formed": "NCc1c[c]cc(N)n1 + [CH2]O", "enthalpy_of_homolysis_kj_per_mol": 412.8}
{"bond": "C-O", "radicals_formed": "[CH2]c1cc(N)nc(CN)c1 + [OH]", "enthalpy_of_homolysis_kj_per_mol": 344.3}
{"bond": "C-N", "radicals_formed": "NCc1cc(CO)c[c]n1 + [NH2]", "enthalpy_of_homolysis_kj_per_mol": 439.6}
{"bond": "N-H", "radicals_formed": "[NH]Cc1cc(CO)cc(N)n1 + [H]", "enthalpy_of_homolysis_kj_per_mol": 417.9}
{"bond": "C-H", "radicals_formed": "N[CH]c1cc(CO)cc(N)n1 + [H]", "enthalpy_of_homolysis_kj_per_mol": 321.9}
{"bond": "C-H", "radicals_formed": "NCc1[c]c(CO)cc(N)n1 + [H]", "enthalpy_of_homolysis_kj_per_mol": 477.5}
{"bond": "C-H", "radicals_formed": "NCc1cc([CH]O)cc(N)n1 + [H]", "enthalpy_of_homolysis_kj_per_mol": 347.3}
{"bond": "O-H", "radicals_formed": "NCc1cc(C[O])cc(N)n1 + [H]", "enthalpy_of_homolysis_kj_per_mol": 437.3}
{"bond": "C-H", "radicals_formed": "NCc1cc(CO)[c]c(N)n1 + [H]", "enthalpy_of_homolysis_kj_per_mol": 474.3}
{"bond": "N-H", "radicals_formed": "[NH]c1cc(CO)cc(CN)n1 + [H]", "enthalpy_of_homolysis_kj_per_mol": 397.3}

## NCc1cc(CO)nc(C(F)(F)F)c1

{"bond": "C-N", "radicals_formed": "[NH2] + [CH2]c1cc(CO)nc(C(F)(F)F)c1", "enthalpy_of_homolysis_kj_per_mol": 313.2}
{"bond": "C-C", "radicals_formed": "[CH2]N + OCc1c[c]cc(C(F)(F)F)n1", "enthalpy_of_homolysis_kj_per_mol": 405.7}
{"bond": "C-C", "radicals_formed": "NCc1c[c]nc(C(F)(F)F)c1 + [CH2]O", "enthalpy_of_homolysis_kj_per_mol": 412.3}
{"bond": "C-O", "radicals_formed": "[CH2]c1cc(CN)cc(C(F)(F)F)n1 + [OH]", "enthalpy_of_homolysis_kj_per_mol": 355.2}
{"bond": "C-C", "radicals_formed": "NCc1c[c]nc(CO)c1 + F[C](F)F", "enthalpy_of_homolysis_kj_per_mol": 441.5}
{"bond": "C-F", "radicals_formed": "NCc1cc(CO)nc([C](F)F)c1 + [F]", "enthalpy_of_homolysis_kj_per_mol": 497.2}
{"bond": "N-H", "radicals_formed": "[NH]Cc1cc(CO)nc(C(F)(F)F)c1 + [H]", "enthalpy_of_homolysis_kj_per_mol": 419.0}
{"bond": "C-H", "radicals_formed": "N[CH]c1cc(CO)nc(C(F)(F)F)c1 + [H]", "enthalpy_of_homolysis_kj_per_mol": 328.8}
{"bond": "C-H", "radicals_formed": "NCc1[c]c(CO)nc(C(F)(F)F)c1 + [H]", "enthalpy_of_homolysis_kj_per_mol": 476.7}
{"bond": "C-H", "radicals_formed": "NCc1cc([CH]O)nc(C(F)(F)F)c1 + [H]", "enthalpy_of_homolysis_kj_per_mol": 332.3}
{"bond": "O-H", "radicals_formed": "NCc1cc(C[O])nc(C(F)(F)F)c1 + [H]", "enthalpy_of_homolysis_kj_per_mol": 444.8}
{"bond": "C-H", "radicals_formed": "NCc1[c]c(C(F)(F)F)nc(CO)c1 + [H]", "enthalpy_of_homolysis_kj_per_mol": 481.3}